Computed geometry (isolated molecules, Å, at the energy minimum)

36
C12H17F3NO2P
H -1.621 2.247 -0.876
C -1.518 0.102 -0.736
F -0.180 2.009 2.787
O 0.029 -2.511 -1.237
H -0.862 -2.470 -0.857
H 4.398 0.889 0.610
C 0.744 -0.210 0.228
C 3.314 0.991 0.667
H -4.002 2.340 -0.208
H 0.347 -1.075 0.757
H 0.456 2.072 -1.283
O 0.494 0.988 1.016
C -2.159 1.338 -0.657
H -3.930 -1.931 0.094
H -0.106 1.313 -2.778
H -0.544 -1.255 -2.789
C 2.899 -1.729 1.287
N -2.167 -1.040 -0.463
H 3.025 1.861 0.078
H 3.965 -1.951 1.304
H 1.515 0.975 -2.167
C 0.043 0.815 2.257
H 2.595 -1.363 2.266
C -4.160 0.205 -0.000
C -0.043 -0.042 -1.087
H 3.022 1.151 1.703
F 0.919 0.172 3.047
H -5.197 0.197 0.299
C 0.482 1.158 -1.872
P 2.581 -0.525 -0.059
C 0.162 -1.302 -1.952
F -1.095 0.114 2.316
C -3.452 -0.983 -0.110
H 2.367 -2.651 1.058
H 1.172 -1.289 -2.356
C -3.494 1.389 -0.282
SMILES: CP(C)[C@@H](OC(F)(F)F)[C@@](C)(CO)c1ccccn1

36
C12H17F3NO2P
F 2.695 -1.409 1.702
C 0.224 0.764 0.463
C -1.953 -0.497 0.558
O 0.931 -0.318 1.132
C 0.684 -2.722 -3.055
C -0.367 -0.839 -1.363
F 2.965 0.572 0.891
C -0.584 1.074 3.220
N -0.590 -2.133 -1.110
H -2.122 1.988 -0.456
P -0.324 2.070 1.701
C 1.306 2.791 2.137
C 0.367 -0.427 -2.478
H -1.444 -1.203 1.215
H 0.232 0.375 3.393
H 0.917 1.271 -0.214
H 1.080 -3.501 -3.690
H -0.934 1.882 -1.747
C 0.900 -1.378 -3.331
H 1.133 3.568 2.881
H -2.417 0.279 1.168
H -1.524 0.529 3.183
C -1.633 1.303 -1.144
H -0.635 1.777 4.052
H 1.757 3.259 1.263
O -3.005 -1.124 -0.143
H -0.276 -4.078 -1.692
H 1.477 -1.077 -4.194
C -0.070 -3.044 -1.939
F 2.397 -1.038 -0.395
H 0.530 0.624 -2.668
C 2.212 -0.537 0.830
H 1.997 2.057 2.547
H -2.387 0.873 -1.800
C -0.935 0.174 -0.376
H -2.603 -1.904 -0.541
SMILES: CP(C)[C@@H](OC(F)(F)F)[C@](C)(CO)c1ccccn1

30
C11H18O
H -0.696 3.230 0.422
H 1.510 -2.482 -1.070
H 1.480 -0.996 -1.999
H 1.570 -1.319 1.071
C 0.016 2.493 0.798
H 1.640 0.200 0.206
H -0.621 -1.705 -3.112
H -0.351 -4.091 -1.662
H -1.383 1.586 2.117
C 0.013 -2.424 -2.597
H -0.273 0.765 -1.483
O -0.877 -3.403 -2.076
C -0.755 1.256 1.286
C 1.475 3.595 2.739
C 0.950 -0.517 0.665
H 2.052 4.031 3.516
C 0.025 -1.076 -0.414
C -0.883 0.031 -0.946
H -2.339 -0.025 0.624
C 0.838 -1.743 -1.519
C 0.822 3.108 1.850
H 0.857 0.558 2.541
H -0.614 -1.836 0.046
C 0.173 0.153 1.794
H -1.591 -0.374 -1.669
H -2.284 1.511 -0.221
C -1.660 0.709 0.181
H -0.437 -0.604 2.296
H 0.675 -2.868 -3.345
H 0.668 2.235 -0.038
SMILES: C#CC[C@H]1CC[C@@H](CCO)CC1

30
C11H18O
H 1.744 0.932 1.696
O -1.431 -3.598 -1.384
H -1.917 1.726 -0.385
H 0.328 -0.053 2.036
H -1.778 -0.484 -1.494
C -0.056 1.574 0.697
H -0.875 -4.258 -0.965
H 1.853 0.023 -0.608
H -1.863 0.423 0.792
H -0.508 -1.702 0.225
H 1.900 -1.282 0.564
C 1.568 3.867 2.859
H 1.201 -2.818 -1.190
C -0.879 -0.042 -1.062
H -1.312 -2.182 -2.800
H 1.047 -1.548 -2.388
H -1.018 1.995 2.577
C -0.628 -2.864 -2.299
H -1.203 3.268 1.384
C -0.492 2.549 1.795
H -0.365 0.495 -1.868
C 0.495 -2.100 -1.620
C 0.859 0.483 1.241
H -0.214 -3.528 -3.063
C 0.046 -1.133 -0.529
H 0.498 2.142 -0.058
H 2.390 4.391 3.277
C -1.275 0.946 0.030
C 0.626 3.277 2.391
C 1.259 -0.500 0.149
SMILES: C#CC[C@H]1CC[C@H](CCO)CC1

27
C10H12NO3P
C -1.530 0.726 -2.230
C -4.152 -0.390 -2.389
C -0.237 1.246 -2.196
H -2.161 0.912 -3.089
H -3.984 -0.169 -0.332
H 3.718 -2.121 0.288
C -2.011 -0.032 -1.170
H 2.231 2.516 3.387
O 1.477 1.346 1.911
C 0.103 0.251 -0.032
C -1.186 -0.269 -0.070
P 1.116 -0.095 1.395
H -1.535 -0.861 0.767
H 1.586 1.411 -1.073
C 2.238 1.464 3.124
H 0.125 1.832 -3.028
N -4.721 -0.201 -3.377
C 2.662 -1.952 0.463
H 1.776 0.876 3.913
O 2.524 -0.576 0.841
O 0.498 -1.016 2.349
H 2.103 -2.146 -0.452
H 2.301 -2.598 1.260
H -3.370 -1.683 -0.964
H 3.259 1.128 2.956
C -3.411 -0.610 -1.149
C 0.582 1.012 -1.103
SMILES: COP(=O)(OC)c1cccc(CC#N)c1

24
C10H8BrF3O2
F -0.188 4.386 -0.074
O 0.382 -2.558 -0.186
Br 1.490 -1.586 -3.165
C -0.953 2.188 0.282
C -1.571 -0.127 0.153
H 1.456 -3.805 -2.058
C 0.512 0.509 1.180
H -2.267 -0.897 -0.152
H 3.079 -3.040 -1.926
H -2.772 1.480 -0.612
F -2.011 4.146 1.042
C -0.386 -0.484 0.797
H 1.440 0.231 1.657
F -2.000 3.796 -1.079
C -0.078 -1.932 1.034
C 2.010 -2.900 -1.837
C -1.858 1.205 -0.107
H -0.974 -2.488 1.295
H 0.678 -2.058 1.805
C 1.674 -2.354 -0.477
C -1.284 3.631 0.039
O 2.464 -1.806 0.246
C 0.229 1.846 0.926
H 0.928 2.616 1.217
SMILES: O=C(CBr)OCc1ccc(C(F)(F)F)cc1